Calculated enthalpies of isomers (isolated molecules, 298.15 K, ±1 kJ/mol)

C10H21NO2S

isomer: ΔH relative to the lowest isomer listed (kJ/mol)
CC(C)(C)[C@H]1CCC[C@H](S(C)(=O)=O)N1: 7.0
CC(C)(C)[C@H]1CCC[C@@H](S(C)(=O)=O)N1: 0.0

C13H18N2O

c1ccc(CO[C@]23CCC[C@@H]2NCC3)nc1: 43.5
c1ccc(CO[C@]23CCC[C@H]2NCC3)nc1: 0.0